**Geometry, calculated (gas phase, Å, at the energy minimum)**

17
C6H7N2PS
H -0.352 0.814 1.892
C -0.740 0.889 -1.158
S -1.659 0.977 -2.598
N -1.778 -0.640 -2.790
C 1.977 -0.254 0.481
H 1.856 0.828 0.483
H 2.503 -0.559 -0.423
C -1.147 -1.249 -1.803
C -0.522 -0.435 -0.821
H 2.587 -0.541 1.337
C -0.397 -0.269 1.995
H 0.124 -0.558 2.907
N 0.038 3.016 0.075
H -1.132 -2.330 -1.783
C -0.309 2.057 -0.475
P 0.386 -1.163 0.595
H -1.435 -0.583 2.087

Structure: CP(C)c1cnsc1C#N